# Proton affinities of C=CC(OC=CC(C)C)c1ccccc1, calculated (isolated molecules, 298.15 K, ±0.03 eV)

{"ion_formed": "C=CC([OH+]C=CC(C)C)c1ccccc1", "atom": "O", "proton_affinity_ev": 8.672}